Torsional profiles of O=[N+]([O-])c1cnc[nH]1 (calculated, gas phase, the rest relaxed at each angle, atoms numbered as in the SMILES, hydrogens last, ±0.4 kJ/mol)

O1-N2-C4-C5 angle (degrees): energy (kJ/mol)
0: 0.0
60: 25.8
120: 25.6
180: 0.0
240: 25.6
300: 25.8